# Calculated bonds broken and formed (gas phase, 298.15 K, bond dissociation enthalpies in kcal/mol, machine-learned potential, ±0.5 kcal/mol)

O=C(O)Cc1ccc(O)cc1 + N -> Nc1ccc(CC(=O)O)cc1 + O
Broken: C-O in O=C(O)Cc1ccc(O)cc1 111.6, N-H in N 107.2
Formed: C-N in Nc1ccc(CC(=O)O)cc1 104.3, O-H in O 118.6
ΔH = 218.8 - 222.9 = -4.1 kcal/mol